**Reaction enthalpies from bond strengths, calculated (isolated molecules, 298.15 K, bond dissociation enthalpies in kJ/mol, from a machine-learned potential, ±2 kJ/mol)**

C=CC(Br)SC=CB(O)O + [H][H] (hydrogen) → OB(O)C=CS + C=CCBr: ΔH -45.3 kJ/mol
  broken: S-C in C=CC(Br)SC=CB(O)O 212.0, H-H in [H][H] (hydrogen) 435.4
  formed: S-H in OB(O)C=CS 335.1, C-H in C=CCBr 357.6